Conformers, calculated (gas phase, atoms numbered as in the SMILES, hydrogens last, ±0.1 kcal/mol)

N#C[C@@H](Cl)COC(F)(F)F

conformer  shape                                                 ΔE (kcal/mol)
1          C2-C3-C5-O6 60°; C3-C5-O6-C7 99°; C5-O6-C7-F8 65°     0.00
2          C2-C3-C5-O6 64°; C3-C5-O6-C7 -175°; C5-O6-C7-F8 -59°  0.05
3          C2-C3-C5-O6 171°; C3-C5-O6-C7 172°; C5-O6-C7-F8 -61°  0.09
4          C2-C3-C5-O6 177°; C3-C5-O6-C7 -98°; C5-O6-C7-F8 -64°  0.31
5          C2-C3-C5-O6 -59°; C3-C5-O6-C7 -178°; C5-O6-C7-F8 59°  0.83

COC(=O)c1nc(C(F)(F)F)c[nH]1

conformer  shape                                                 ΔE (kcal/mol)
1          C1-O2-C3-O4 0°; O2-C3-C5-N6 0°; N6-C7-C8-F9 -180°     0.00
2          C1-O2-C3-O4 0°; O2-C3-C5-N6 -180°; N6-C7-C8-F9 -180°  2.15
3          C1-O2-C3-O4 -180°; O2-C3-C5-N6 0°; N6-C7-C8-F9 -178°  5.20

CC(C)(C)c1nnc2cccc(NO)c2n1

conformer  shape                                                                                           ΔE (kcal/mol)
1          C1-C2-C5-N6 179°; C11-C12-N13-O14 -31°; C12-N13-O14-H30 124°                                    0.00
2          C1-C2-C5-N6 -178°; C11-C12-N13-O14 130°; C12-N13-O14-H30 80°; hydrogen bond O14-H···N16 2.13 Å  2.42
3          C1-C2-C5-N6 -180°; C11-C12-N13-O14 28°; C12-N13-O14-H30 58°                                     2.47
4          C1-C2-C5-N6 6°; C11-C12-N13-O14 129°; C12-N13-O14-H30 80°; hydrogen bond O14-H···N16 2.14 Å     3.49

COC(=O)[C@H]1C=C[C@@H](CF)C=C1

conformer  shape                                                  ΔE (kcal/mol)
1          C1-O2-C3-O4 -2°; O2-C3-C5-C6 167°; C7-C8-C9-F10 -173°  0.00
2          C1-O2-C3-O4 1°; O2-C3-C5-C6 60°; C7-C8-C9-F10 -63°     0.03
3          C1-O2-C3-O4 -2°; O2-C3-C5-C6 166°; C7-C8-C9-F10 -63°   0.20
4          C1-O2-C3-O4 0°; O2-C3-C5-C6 -5°; C7-C8-C9-F10 -62°     0.71
5          C1-O2-C3-O4 0°; O2-C3-C5-C6 -5°; C7-C8-C9-F10 -173°    0.73